**Electron affinities of radicals, computed (gas phase, 298.15 K, ±0.019 eV)**

radical	anion	electron affinity (eV)
N#C[C](N)CCF	N#C[C-](N)CCF	1.104
COC(=O)CC([NH])CO	COC(=O)CC([NH-])CO	1.586
N#CC([NH])CCF	N#CC([NH-])CCF	1.908
CNS(=O)(=O)[CH]F	CNS(=O)(=O)[CH-]F	2.053
COC(=O)[CH]C(N)CO	COC(=O)[CH-]C(N)CO	2.068
COC(=O)CC(N)C[O]	COC(=O)CC(N)C[O-]	2.230
N#C[CH]c1ccccn1	N#C[CH-]c1ccccn1	2.243
[CH2]C(=O)NC(C)=S	[CH2-]C(=O)NC(C)=S	2.580
COCC1=CN=C[N]1	COCc1cnc[n-]1	2.741
CC(=O)[N]C(C)=S	CC(=O)[N-]C(C)=S	2.804
C[N]S(=O)(=O)CF	C[N-]S(=O)(=O)CF	3.152